**Calculated proton affinities (gas phase, 298.15 K, from a machine-learned potential, ±0.018 eV)**

CC(Br)=CC#N

| ion formed | atom | proton affinity (eV) |
| --- | --- | --- |
| CC(Br)=CC#[NH+] | N | 8.327 |

CC(Br)=CCN

| ion formed | atom | proton affinity (eV) |
| --- | --- | --- |
| CC(Br)=CC[NH3+] | N | 9.611 |